Computed reaction enthalpies from bond strengths (isolated molecules, 298.15 K, bond dissociation enthalpies in kcal/mol, from a machine-learned potential, ±0.5 kcal/mol)

C=CCC(=O)OCF + hydrogen peroxide (OO) → water (O) + C=C(O)CC(=O)OCF; broken H-C in C=CCC(=O)OCF 109.3, O-O in hydrogen peroxide (OO) 50.1; formed H-O in water (O) 118.6, C-O in C=C(O)CC(=O)OCF 111.1; ΔH 159.4 - 229.7 = -70.3 kcal/mol